Computed positions (Å) and forces (meV/Å, ±9), one bond to hydrogen stretched or pressed. Atoms in the order of the SMILES, hydrogens last

| molecule | bond | relaxed length (Å) | length (Å) | force on H, away from its neighbour (meV/Å) | energy above the relaxed shape (meV) |
| --- | --- | --- | --- | --- | --- |
| Clc1ccc(C2CC2)[nH]1 | C7–H13 | 1.079 | 1.296 | -4169 | 552 |

Clc1ccc(C2CC2)[nH]1:

atom x y z Fx Fy Fz
Cl1 -3.677 -1.045 -1.427 7 6 5
C2 -2.339 -0.165 -0.834 7 12 1
C3 -2.270 1.082 -0.275 -11 -21 -4
C4 -0.897 1.299 0.042 -21 -5 -6
C5 -0.187 0.184 -0.333 24 12 -25
C6 1.250 -0.132 -0.264 -125 -87 87
C7 1.740 -1.140 0.750 -2647 -1417 2259
C8 2.038 0.319 0.931 -113 -47 115
N9 -1.087 -0.707 -0.873 -8 40 5
H10 -3.101 1.745 -0.116 9 -2 3
H11 -0.475 2.182 0.488 9 10 9
H12 1.780 -0.124 -1.208 5 -31 -16
H13 0.850 -1.668 1.530 2874 1672 -2515
H14 2.548 -1.793 0.460 -78 -119 101
H15 3.049 0.656 0.765 44 -6 12
H16 1.498 0.844 1.705 15 7 -29
H17 -0.870 -1.626 -1.211 8 -27 -2